Relaxed molecules, computed positions (Å). Atoms in the order of the SMILES, hydrogens last

# CS(=O)(=O)C(=S)CC1CC1

{"atoms": ["C", "S", "O", "O", "C", "S", "C", "C", "C", "C", "H", "H", "H", "H", "H", "H", "H", "H", "H", "H"],
 "positions": [[-1.223, -1.032, -2.972], [0.141, -0.435, -2.03], [0.806, -1.555, -1.43], [0.886, 0.487, -2.838], [-0.549, 0.537, -0.684], [-2.128, 0.829, -0.559], [0.516, 0.993, 0.273], [0.717, -0.021, 1.38], [1.152, 0.474, 2.728], [-0.25, -0.036, 2.527], [-1.842, -1.672, -2.352], [-0.753, -1.602, -3.77], [-1.786, -0.196, -3.372], [0.193, 1.941, 0.702], [1.451, 1.154, -0.268], [1.106, -0.973, 1.053], [1.282, 1.54, 2.848], [1.842, -0.135, 3.29], [-1.05, 0.691, 2.512], [-0.51, -0.99, 2.957]]}

Bonds of each atom but hydrogen, with their lengths:
C1: S2 1.762, H11 1.085, H12 1.087, H13 1.084
S2: C1 1.762, O3 1.434, O4 1.435, C5 1.798
O3: S2 1.434
O4: S2 1.435
C5: S2 1.798, S6 1.611, C7 1.503
S6: C5 1.611
C7: C5 1.503, C8 1.515, H14 1.090, H15 1.092
C8: C7 1.515, C9 1.500, C10 1.500, H16 1.079
C9: C8 1.500, C10 1.505, H17 1.081, H18 1.078
C10: C8 1.500, C9 1.505, H19 1.081, H20 1.078

# CP(C)N[C@H](C(=O)O)c1ccccc1

{"atoms": ["C", "P", "C", "N", "C", "C", "O", "O", "C", "C", "C", "C", "C", "C", "H", "H", "H", "H", "H", "H", "H", "H", "H", "H", "H", "H", "H", "H"],
 "positions": [[-2.307, 0.488, 0.537], [-1.506, 1.452, -0.81], [-2.852, 1.347, -2.041], [-0.428, 0.353, -1.545], [0.943, 0.32, -1.074], [1.729, -0.626, -1.956], [1.263, -1.579, -2.524], [3.033, -0.309, -1.995], [1.101, -0.118, 0.374], [1.465, 0.808, 1.346], [1.522, 0.438, 2.686], [1.22, -0.866, 3.061], [0.861, -1.799, 2.091], [0.802, -1.428, 0.755], [-3.152, 1.057, 0.928], [-2.668, -0.479, 0.18], [-1.599, 0.325, 1.349], [-3.73, 1.866, -1.659], [-3.122, 0.309, -2.248], [-2.538, 1.824, -2.968], [-0.769, -0.577, -1.762], [1.372, 1.317, -1.175], [3.467, -0.992, -2.521], [1.688, 1.826, 1.055], [1.8, 1.166, 3.434], [1.262, -1.156, 4.102], [0.629, -2.815, 2.378], [0.517, -2.154, 0.003]]}

Bonds of each atom but hydrogen, with their lengths:
C1: P2 1.840, H15 1.091, H16 1.092, H17 1.090
P2: C1 1.840, C3 1.827, N4 1.706
C3: P2 1.827, H18 1.089, H19 1.092, H20 1.089
N4: P2 1.706, C5 1.450, H21 1.014
C5: N4 1.450, C6 1.513, C9 1.521, H22 1.090
C6: C5 1.513, O7 1.203, O8 1.343
O7: C6 1.203
O8: C6 1.343, H23 0.965
C9: C5 1.521, C10 1.391, C14 1.397
C10: C9 1.391, C11 1.391, H24 1.082
C11: C10 1.391, C12 1.390, H25 1.080
C12: C11 1.390, C13 1.393, H26 1.081
C13: C12 1.393, C14 1.388, H27 1.081
C14: C9 1.397, C13 1.388, H28 1.083

C5 [C@H]: H22, C6, C9 anticlockwise seen from N4

# CC(=O)Cc1cc([Si](C)(C)C)on1

{"atoms": ["C", "C", "O", "C", "C", "C", "C", "Si", "C", "C", "C", "O", "N", "H", "H", "H", "H", "H", "H", "H", "H", "H", "H", "H", "H", "H", "H", "H"],
 "positions": [[-0.985, -4.177, -0.059], [0.099, -3.639, 0.833], [1.263, -3.947, 0.715], [-0.343, -2.642, 1.897], [-0.515, -1.3, 1.263], [0.487, -0.448, 0.722], [-0.199, 0.617, 0.225], [0.326, 2.194, -0.651], [2.181, 2.11, -0.794], [-0.492, 2.229, -2.322], [-0.214, 3.643, 0.386], [-1.523, 0.419, 0.448], [-1.712, -0.795, 1.102], [-1.602, -4.869, 0.516], [-1.634, -3.37, -0.393], [-0.549, -4.698, -0.906], [0.425, -2.605, 2.667], [-1.295, -2.947, 2.333], [1.549, -0.618, 0.707], [2.567, 3.001, -1.292], [2.649, 2.05, 0.188], [2.494, 1.242, -1.374], [-0.184, 1.375, -2.925], [-1.577, 2.198, -2.223], [-0.228, 3.138, -2.864], [0.045, 4.584, -0.1], [-1.294, 3.628, 0.539], [0.264, 3.623, 1.365]]}

Bonds of each atom but hydrogen, with their lengths:
C1: C2 1.503, H14 1.091, H15 1.088, H16 1.086
C2: C1 1.503, O3 1.210, C4 1.524
O3: C2 1.210
C4: C2 1.524, C5 1.494, H17 1.088, H18 1.091
C5: C4 1.494, C6 1.422, N13 1.309
C6: C5 1.422, C7 1.361, H19 1.076
C7: C6 1.361, Si8 1.879, O12 1.357
Si8: C7 1.879, C9 1.862, C10 1.861, C11 1.862
C9: Si8 1.862, H20 1.091, H21 1.089, H22 1.090
C10: Si8 1.861, H23 1.090, H24 1.090, H25 1.091
C11: Si8 1.862, H26 1.090, H27 1.091, H28 1.090
O12: C7 1.357, N13 1.392
N13: C5 1.309, O12 1.392